Calculated geometry (isolated molecules, Å, at the energy minimum):

**N#C[C@H]1CCOc2cnc(/N=N/c3ccnc4ccccc34)cc21, C18H13N5O**

37
C18H13N5O
N -4.3277 0.5381 1.7126
C -3.6341 1.3641 1.2956
C -2.7711 2.4402 0.7905
C -3.2479 3.7981 1.3165
C -2.8599 3.9282 2.7731
O -1.4401 3.9264 2.9317
C -0.7735 2.9787 2.2344
C 0.5774 2.7946 2.5483
N 1.3536 1.9175 1.9323
C 0.8045 1.1673 0.9740
N 1.7253 0.2623 0.3750
N 1.1865 -0.5579 -0.4021
C 2.1153 -1.4164 -1.0507
C 3.4392 -1.0972 -1.2271
C 4.2593 -1.9990 -1.9318
N 3.8452 -3.1396 -2.4402
C 2.5326 -3.4636 -2.2713
C 2.0811 -4.6917 -2.8127
C 0.7723 -5.0698 -2.6734
C -0.1439 -4.2386 -1.9893
C 0.2626 -3.0445 -1.4532
C 1.6112 -2.6305 -1.5850
C -0.5227 1.2848 0.5784
C -1.3347 2.2147 1.2118
H -2.8281 2.4163 -0.2983
H -2.7669 4.5884 0.7400
H -4.3262 3.8961 1.2065
H -3.2829 3.1063 3.3575
H -3.1944 4.8701 3.1962
H 1.0204 3.3991 3.3292
H 3.8330 -0.1709 -0.8374
H 5.3051 -1.7605 -2.0806
H 2.8031 -5.3073 -3.3292
H 0.4339 -6.0090 -3.0875
H -1.1738 -4.5503 -1.8876
H -0.4318 -2.4080 -0.9259
H -0.9021 0.6632 -0.2204

Rotational constants (GHz): 0.540, 0.109, 0.093

**NC(=O)[C@H]1C=C1c1cccs1, C8H7NOS**

18
C8H7NOS
N -1.4439 2.3058 0.5775
C -2.2052 1.1774 0.5242
O -3.1242 0.9692 1.2944
C -1.8536 0.2010 -0.5570
C -1.1295 0.6320 -1.8052
C -0.4129 -0.0210 -0.9416
C 0.7832 -0.6228 -0.4515
C 0.9436 -1.2499 0.7610
C 2.2590 -1.7397 0.9507
C 3.0715 -1.4758 -0.1179
S 2.2491 -0.6350 -1.3584
H -1.5770 2.9167 1.3613
H -0.6077 2.3865 0.0312
H -2.5496 -0.6309 -0.5855
H -1.2414 1.1254 -2.7514
H 0.1378 -1.3434 1.4732
H 2.5909 -2.2617 1.8340
H 4.1098 -1.7339 -0.2390

Rotational constants (GHz): 2.239, 0.541, 0.485